Bond lengths and angles (calculated, gas phase, atoms numbered as in the SMILES, hydrogens last)

**CC(C)P(=O)(O)O**

bond,length (Å)
C1-C2,1.528
C2-C3,1.528
C2-P4,1.791
P4=O5,1.463
P4-O6,1.591
P4-O7,1.595
C1-H8,1.090
C1-H9,1.088
C1-H10,1.089
C2-H11,1.093
C3-H12,1.089
C3-H13,1.088
C3-H14,1.090
O6-H15,0.961
O7-H16,0.961

angle,value (degrees)
C1-C2-C3,111.5
C1-C2-P4,110.0
C3-C2-P4,110.0
C2-P4-O5,117.7
C2-P4-O6,102.1
C2-P4-O7,103.7
O5-P4-O6,114.4
O5-P4-O7,113.1
O6-P4-O7,104.3

**C[C@@H](C=O)CC(C)(C)C**

bond,length (Å)
C1-C2,1.533
C2-C3,1.506
C3=O4,1.206
C2-C5,1.530
C5-C6,1.536
C6-C7,1.528
C6-C8,1.528
C6-C9,1.527
C1-H10,1.089
C1-H11,1.089
C1-H12,1.091
C2-H13,1.090
C3-H14,1.110
C5-H15,1.097
C5-H16,1.094
C7-H17,1.090
C7-H18,1.091
C7-H19,1.091
C8-H20,1.091
C8-H21,1.091
C8-H22,1.091
C9-H23,1.091
C9-H24,1.092
C9-H25,1.089

angle,value (degrees)
C1-C2-C3,106.4
C1-C2-C5,110.1
C3-C2-C5,111.8
C2-C3-O4,125.2
C2-C5-C6,117.4
C5-C6-C7,110.5
C5-C6-C8,107.5
C5-C6-C9,111.6
C7-C6-C8,108.8
C7-C6-C9,109.5
C8-C6-C9,109.0

**C[C@@H](C=O)CC(F)(F)F**

bond,length (Å)
C1-C2,1.530
C2-C3,1.510
C3=O4,1.206
C2-C5,1.522
C5-C6,1.503
C6-F7,1.341
C6-F8,1.342
C6-F9,1.337
C1-H10,1.086
C1-H11,1.090
C1-H12,1.090
C2-H13,1.095
C3-H14,1.105
C5-H15,1.089
C5-H16,1.088

angle,value (degrees)
C1-C2-C3,108.5
C1-C2-C5,114.8
C3-C2-C5,109.8
C2-C3-O4,124.9
C2-C5-C6,114.2
C5-C6-F7,112.8
C5-C6-F8,112.0
C5-C6-F9,111.0
F7-C6-F8,106.8
F7-C6-F9,106.8
F8-C6-F9,107.1

**C[C@@H](C=O)CCc1ccccc1**

bond,length (Å)
C1-C2,1.531
C2-C3,1.506
C3=O4,1.208
C2-C5,1.521
C5-C6,1.532
C6-C7,1.505
C7:C8,1.394
C8:C9,1.392
C9:C10,1.389
C10:C11,1.392
C11:C12,1.389
C12:C7,1.396
C1-H13,1.090
C1-H14,1.088
C1-H15,1.090
C2-H16,1.096
C3-H17,1.107
C5-H18,1.093
C5-H19,1.092
C6-H20,1.092
C6-H21,1.089
C8-H22,1.083
C9-H23,1.081
C10-H24,1.081
C11-H25,1.081
C12-H26,1.083

angle,value (degrees)
C1-C2-C3,107.7
C1-C2-C5,111.9
C3-C2-C5,113.1
C2-C3-O4,125.3
C2-C5-C6,114.2
C5-C6-C7,112.7
C6-C7-C8,121.0
C6-C7-C12,120.6
C8-C7-C12,118.4
C7-C8-C9,120.9
C8-C9-C10,120.1
C9-C10-C11,119.5
C10-C11-C12,120.1
C11-C12-C7,120.9

**C[C@@H](C=O)CS(C)(=O)=O**

bond,length (Å)
C1-C2,1.529
C2-C3,1.509
C3=O4,1.206
C2-C5,1.521
C5-S6,1.777
S6-C7,1.765
S6=O8,1.435
S6=O9,1.435
C1-H10,1.090
C1-H11,1.086
C1-H12,1.090
C2-H13,1.096
C3-H14,1.105
C5-H15,1.090
C5-H16,1.090
C7-H17,1.088
C7-H18,1.087
C7-H19,1.086

angle,value (degrees)
C1-C2-C3,109.2
C1-C2-C5,114.1
C3-C2-C5,109.7
C2-C3-O4,124.9
C2-C5-S6,111.2
C5-S6-C7,103.1
C5-S6-O8,109.1
C5-S6-O9,107.7
C7-S6-O8,107.8
C7-S6-O9,108.2
O8-S6-O9,119.6

**C[C@@H](C=[N+]=[N-])CS(C)(=O)=O**

bond,length (Å)
C1-C2,1.524
C2-C3,1.507
C3=N4,1.295
N4=N5,1.142
C2-C6,1.536
C6-S7,1.779
S7-C8,1.766
S7=O9,1.435
S7=O10,1.435
C1-H11,1.089
C1-H12,1.091
C1-H13,1.088
C2-H14,1.093
C3-H15,1.077
C6-H16,1.091
C6-H17,1.090
C8-H18,1.088
C8-H19,1.086
C8-H20,1.086

angle,value (degrees)
C1-C2-C3,111.9
C1-C2-C6,109.1
C3-C2-C6,111.3
C2-C3-N4,120.1
C3-N4-N5,179.3
C2-C6-S7,111.5
C6-S7-C8,103.2
C6-S7-O9,109.1
C6-S7-O10,107.6
C8-S7-O9,107.9
C8-S7-O10,108.2
O9-S7-O10,119.6